## Conformers, computed (isolated molecules, atoms numbered as in the SMILES, hydrogens last, ±0.1 kcal/mol)

### OB(O)C(Cl)Cl

| conformer | shape | relative energy (kcal/mol) |
| --- | --- | --- |
| 1 | H7-O1-B2-O3 -177°; O1-B2-O3-H8 -2°; O1-B2-C4-Cl5 -30° | 0.00 |
| 2 | H7-O1-B2-O3 -175°; O1-B2-O3-H8 176°; O1-B2-C4-Cl5 -155° | 1.22 |
| 3 | H7-O1-B2-O3 1°; O1-B2-O3-H8 -2°; O1-B2-C4-Cl5 -46° | 4.87 |

### C1CC[C@H]2OCS[C@H]2CC1

| conformer | shape | relative energy (kcal/mol) |
| --- | --- | --- |
| 1 | differs in other angles | 0.00 |
| 2 | differs in other angles | 1.78 |
| 3 | differs in other angles | 3.60 |
| 4 | differs in other angles | 4.78 |

### C1CC[C@H]2OCS[C@@H]2CC1

| conformer | shape | relative energy (kcal/mol) |
| --- | --- | --- |
| 1 | differs in other angles | 0.00 |
| 2 | differs in other angles | 4.49 |

### CCc1cncnc1C(F)F

| conformer | shape | relative energy (kcal/mol) |
| --- | --- | --- |
| 1 | C1-C2-C3-C4 -82°; N7-C8-C9-F10 -116° | 0.00 |
| 2 | C1-C2-C3-C4 -1°; N7-C8-C9-F10 120° | 0.88 |
| 3 | C1-C2-C3-C4 -82°; N7-C8-C9-F10 2° | 3.09 |
| 4 | C1-C2-C3-C4 9°; N7-C8-C9-F10 -3° | 3.88 |